Calculated torsional profiles (isolated molecules, the rest relaxed at each angle, atoms numbered as in the SMILES, hydrogens last, ±0.1 kcal/mol)

CO/C=C/CBr:

| C3-C4-C5-Br6 angle (degrees) | torsional energy (kcal/mol) |
| --- | --- |
| 0 | 2.4 |
| 60 | 2.8 |
| 120 | 0.1 |
| 180 | 4.3 |
| 240 | 0.1 |
| 300 | 2.8 |

C=C[C@@H](Cl)OC#N:

| C2-C3-O5-C6 angle (degrees) | torsional energy (kcal/mol) |
| --- | --- |
| 0 | 2.0 |
| 60 | 0.9 |
| 120 | 1.5 |
| 180 | 0.1 |
| 240 | 3.1 |
| 300 | 0.0 |

CC(=O)c1cc(=O)cco1:

| C1-C2-C4-C5 angle (degrees) | torsional energy (kcal/mol) |
| --- | --- |
| 0 | 0.8 |
| 60 | 4.3 |
| 120 | 3.5 |
| 180 | 0.0 |
| 240 | 3.5 |
| 300 | 4.3 |

NC(=O)[C@@H]1C=CCCC1:

| N1-C2-C4-C5 angle (degrees) | torsional energy (kcal/mol) |
| --- | --- |
| 0 | 0.7 |
| 60 | 0.7 |
| 120 | 1.2 |
| 180 | 1.4 |
| 240 | 1.2 |
| 300 | 1.2 |

CC#C[C@@H]1C[C@@H]1C(F)F:

| C5-C6-C7-F8 angle (degrees) | torsional energy (kcal/mol) |
| --- | --- |
| 0 | 3.8 |
| 60 | 4.0 |
| 120 | 1.7 |
| 180 | 0.6 |
| 240 | 3.1 |
| 300 | 4.4 |